## Enthalpies of isomers, computed (gas phase, 298.15 K)

### C16H28O2S (±0.8 kcal/mol)

| isomer | relative enthalpy (kcal/mol) |
| --- | --- |
| C1CCC(O[C@@H]2C[C@@H]3OCCC[C@@H]3CCCS2)CC1 | 0.0 |
| C=C[C@@H]1CCCCC[C@@H]2[C@H]1CCCC[C@H]2S(C)(=O)=O | 9.4 |

### C7H11NO2 (±0.2 kcal/mol)

| isomer | relative enthalpy (kcal/mol) |
| --- | --- |
| CC(=O)N/C=C/C=C/CO | 0.0 |
| CC(=O)N/C=C\C=C/CO | 0.8 |
| CC(=O)N/C=C\C=C\CO | 0.9 |
| CC(=O)N/C=C/C=C\CO | 1.6 |

### C14H13F3O (±0.3 kcal/mol)

| isomer | relative enthalpy (kcal/mol) |
| --- | --- |
| CC(C)c1c(/C=C/C(F)(F)F)oc2ccccc12 | 0.0 |
| CC(C)c1c(/C=C\C(F)(F)F)oc2ccccc12 | 4.9 |